**Computed conformers (isolated molecules, atoms numbered as in the SMILES, hydrogens last, machine-learned potential, ±0.004 eV)**

**CN(C)[C@H]1CCCC[C@@H]1C=O**

conformer: shape | energy above the lowest (eV)
1: C1-N2-C4-C5 73°; C8-C9-C10-O11 -20°; N2 on C4 equatorial; C10 on C9 equatorial | 0.000
2: C1-N2-C4-C5 -78°; C8-C9-C10-O11 113°; N2 on C4 equatorial; C10 on C9 equatorial | 0.038
3: C1-N2-C4-C5 54°; C8-C9-C10-O11 -139°; N2 on C4 axial; C10 on C9 axial | 0.046
4: C1-N2-C4-C5 154°; C8-C9-C10-O11 -39°; N2 on C4 equatorial; C10 on C9 equatorial | 0.072
5: C1-N2-C4-C5 -176°; C8-C9-C10-O11 -79°; N2 on C4 equatorial; C10 on C9 equatorial | 0.124

**CN(C)[C@H]1CCCC[C@H]1Cc1ccccc1**

1: C1-N2-C4-C5 176°; C8-C9-C10-C11 -61°; C9-C10-C11-C12 -72°; N2 on C4 equatorial; C10 on C9 axial | 0.000
2: C1-N2-C4-C5 170°; C8-C9-C10-C11 -134°; C9-C10-C11-C12 -107°; N2 on C4 equatorial; C10 on C9 axial | 0.065
3: C1-N2-C4-C5 93°; C8-C9-C10-C11 -56°; C9-C10-C11-C12 -71°; N2 on C4 equatorial; C10 on C9 axial | 0.105
4: C1-N2-C4-C5 -49°; C8-C9-C10-C11 -170°; C9-C10-C11-C12 73°; N2 on C4 axial; C10 on C9 equatorial | 0.111
5: C1-N2-C4-C5 168°; C8-C9-C10-C11 64°; C9-C10-C11-C12 -92°; N2 on C4 equatorial; C10 on C9 axial | 0.143